## Geometry and vibrations of COC(=O)c1cnc2c(P(C)C)noc2c1, C10H11N2O3P (calculated, isolated molecules, Å, at the energy minimum)

Frequencies (harmonic, cm-1): 37, 48, 59, 85, 115, 150, 157, 174, 184, 203, 215, 228, 262, 282, 294, 342, 370, 436, 444, 446, 533, 596, 606, 647, 686, 713, 736, 779, 782, 801, 827, 835, 845, 895, 931, 943, 951, 960, 975, 1028, 1061, 1119, 1186, 1221, 1240, 1264, 1318, 1318, 1334, 1348, 1362, 1415, 1464, 1466, 1474, 1479, 1483, 1490, 1497, 1508, 1522, 1614, 1649, 1783, 3035, 3041, 3069, 3126, 3130, 3141, 3143, 3154, 3185, 3213, 3224
Zero-point energy: 126.8 kcal/mol
Entropy at 298.15 K (vibrations below 60 cm^-1 counted as 60): 528.0 J/(mol K)
Rotational constants (GHz): 1.359, 0.221, 0.194

27
C10H11N2O3P
N 2.1103 -1.8680 0.9002
C 1.2645 -3.3569 3.3041
H -2.7841 3.9039 -3.6214
C 1.2805 0.6933 -1.4712
O -1.4860 2.6488 -2.7294
H -0.1372 -0.8388 3.6633
C -0.8786 -1.5118 3.2338
H -1.1387 4.5727 -3.4262
H -1.5702 -0.9458 2.6128
H -2.0753 1.0599 -1.0407
H 2.1044 1.0822 -2.0503
H 0.8350 -3.9129 4.1368
H -1.4413 -1.9861 4.0368
C 0.8230 -1.7521 1.0780
C -0.2106 2.2498 -2.6553
C -0.0099 1.1747 -1.6452
H 1.8345 -2.5105 3.6836
H 1.9335 -4.0172 2.7568
O 0.6765 2.7113 -3.3284
C 1.3995 -0.2986 -0.5121
P -0.1074 -2.8286 2.2125
C 0.2894 -0.7470 0.1923
H -1.4512 3.3605 -4.6798
O 2.5025 -0.9514 -0.1170
C -1.7231 3.6933 -3.6821
C -1.0829 0.6640 -0.8843
N -0.9571 -0.2888 0.0324